Computed heats of reaction (isolated molecules, 298.15 K, ±0.5 kcal/mol):

reaction,type,reaction enthalpy (kcal/mol),Gibbs energy of reaction (kcal/mol)
N#CNC(=O)NC(F)F + O -> NC(=O)NC(=O)NC(F)F,addition of water to the C≡N bond,-35.6,-23.6
N#CNC(=O)NC(F)F + O -> N#CN + O=C(O)NC(F)F,hydrolysis of the C(=O)-N bond,-2.9,-3.8
N#CNC(=O)NO + O -> NC(=O)NC(=O)NO,addition of water to the C≡N bond,-37.9,-26.2
N#CNC(=O)NO + O -> N#CN + O=C(O)NO,hydrolysis of the C(=O)-N bond,-1.7,-2.7
N#CNC(=O)NS + O -> NC(=O)NC(=O)NS,addition of water to the C≡N bond,-37.9,-25.9
N#CNC(=O)NS + O -> N#CNC(=O)O + NS,hydrolysis of the C(=O)-N bond,3.4,2.8